**Conformers, computed (gas phase, atoms numbered as in the SMILES, hydrogens last, ±0.4 kJ/mol)**

O=[N+]([O-])/C=C/CS

conformer	shape	relative energy (kJ/mol)
1	O1-N2-C4-C5 0°; C4-C5-C6-S7 117°; C5-C6-S7-H12 -60°	0.00
2	O1-N2-C4-C5 -180°; C4-C5-C6-S7 -2°; C5-C6-S7-H12 -69°	2.58
3	O1-N2-C4-C5 -180°; C4-C5-C6-S7 -114°; C5-C6-S7-H12 -68°	3.61
4	O1-N2-C4-C5 0°; C4-C5-C6-S7 -114°; C5-C6-S7-H12 -161°	6.16
5	O1-N2-C4-C5 -180°; C4-C5-C6-S7 0°; C5-C6-S7-H12 180°	7.54

12
O=[N+]([O-])/C=C/CS conformer 1, 0.00 kJ/mol
O 1.78 1.53 -1.45
N 1.11 1.90 -0.49
O 1.04 3.05 -0.09
C 0.34 0.92 0.25
C 0.34 -0.36 -0.11
C -0.47 -1.39 0.61
S -1.71 -2.13 -0.48
H -0.20 1.36 1.07
H 0.92 -0.67 -0.97
H -0.94 -0.98 1.50
H 0.16 -2.22 0.91
H -2.36 -0.99 -0.76

12
O=[N+]([O-])/C=C/CS conformer 2, 2.58 kJ/mol
O 1.80 2.59 -0.20
N 0.87 1.95 -0.68
O 0.26 2.25 -1.69
C 0.49 0.75 0.05
C -0.50 -0.01 -0.39
C -0.97 -1.27 0.27
S -0.08 -1.81 1.75
H 1.10 0.59 0.93
H -1.01 0.30 -1.29
H -2.01 -1.13 0.59
H -0.99 -2.07 -0.46
H 1.05 -2.14 1.13

12
O=[N+]([O-])/C=C/CS conformer 3, 3.61 kJ/mol
O -3.18 -0.76 -0.57
N -2.26 0.04 -0.49
O -2.37 1.26 -0.57
C -0.94 -0.53 -0.28
C 0.13 0.24 -0.17
C 1.50 -0.29 0.06
S 2.15 0.18 1.69
H -0.97 -1.61 -0.22
H -0.00 1.32 -0.24
H 2.19 0.05 -0.71
H 1.50 -1.38 0.06
H 2.26 1.49 1.43

12
O=[N+]([O-])/C=C/CS conformer 4, 6.16 kJ/mol
O -2.72 0.88 -0.18
N -2.29 0.16 0.70
O -2.93 -0.24 1.67
C -0.91 -0.29 0.63
C -0.12 0.09 -0.37
C 1.30 -0.34 -0.47
S 2.35 1.14 -0.30
H -0.64 -0.92 1.46
H -0.52 0.74 -1.13
H 1.48 -0.77 -1.46
H 1.55 -1.07 0.29
H 3.45 0.61 -0.84

O=[N+]([O-])/C=C\CS

conformer	shape	relative energy (kJ/mol)
1	O1-N2-C4-C5 159°; C4-C5-C6-S7 97°; C5-C6-S7-H12 -69°	0.00
2	O1-N2-C4-C5 -15°; C4-C5-C6-S7 -151°; C5-C6-S7-H12 -73°	7.89
3	O1-N2-C4-C5 18°; C4-C5-C6-S7 150°; C5-C6-S7-H12 175°	10.69
4	O1-N2-C4-C5 -171°; C4-C5-C6-S7 -106°; C5-C6-S7-H12 -160°	10.81

12
O=[N+]([O-])/C=C\CS conformer 1, 0.00 kJ/mol
O 1.76 1.54 1.83
N 0.86 0.92 1.27
O -0.05 0.34 1.85
C 0.91 0.89 -0.18
C 0.30 -0.03 -0.93
C -0.52 -1.19 -0.49
S -2.29 -0.78 -0.56
H 1.52 1.69 -0.57
H 0.42 0.10 -1.99
H -0.27 -1.54 0.50
H -0.39 -2.01 -1.20
H -2.25 0.08 0.47

12
O=[N+]([O-])/C=C\CS conformer 2, 7.89 kJ/mol
O -0.02 -1.56 -1.54
N 0.92 -1.68 -0.76
O 1.86 -2.45 -0.92
C 0.95 -0.87 0.44
C 0.18 0.19 0.64
C -0.84 0.81 -0.27
S -1.03 2.59 -0.01
H 1.69 -1.23 1.14
H 0.33 0.69 1.59
H -1.80 0.31 -0.16
H -0.56 0.69 -1.31
H -1.67 2.51 1.16

12
O=[N+]([O-])/C=C\CS conformer 3, 10.69 kJ/mol
O 0.67 -0.17 2.02
N 1.62 -0.09 1.25
O 2.77 0.15 1.58
C 1.40 -0.31 -0.17
C 0.20 -0.24 -0.76
C -1.13 0.05 -0.15
S -2.15 0.86 -1.42
H 2.32 -0.49 -0.69
H 0.22 -0.43 -1.83
H -1.04 0.67 0.73
H -1.60 -0.89 0.14
H -3.27 0.90 -0.70

12
O=[N+]([O-])/C=C\CS conformer 4, 10.81 kJ/mol
O 0.10 -2.87 -1.41
N -0.07 -1.91 -0.67
O -0.57 -1.96 0.44
C 0.39 -0.63 -1.20
C 0.46 0.51 -0.51
C 0.11 0.81 0.90
S -1.45 1.76 0.87
H 0.68 -0.73 -2.23
H 0.82 1.35 -1.09
H 0.88 1.45 1.32
H -0.02 -0.08 1.50
H -1.32 2.30 2.08

C=C[C@H](C#N)CCl

conformer	shape	relative energy (kJ/mol)
1	C1-C2-C3-C4 2°; C2-C3-C6-Cl7 -64°	0.00
2	C1-C2-C3-C4 7°; C2-C3-C6-Cl7 -172°	1.64
3	C1-C2-C3-C4 2°; C2-C3-C6-Cl7 63°	3.91
4	C1-C2-C3-C4 -126°; C2-C3-C6-Cl7 -176°	4.67
5	C1-C2-C3-C4 -123°; C2-C3-C6-Cl7 61°	5.74

13
C=C[C@H](C#N)CCl conformer 1, 0.00 kJ/mol
C 0.56 1.29 -1.46
C 0.47 0.97 -0.17
C 0.32 -0.43 0.37
C 0.32 -1.43 -0.70
N 0.30 -2.22 -1.55
C -0.97 -0.61 1.18
Cl -0.94 0.42 2.63
H 0.54 0.53 -2.24
H 0.66 2.32 -1.77
H 0.49 1.74 0.58
H 1.16 -0.65 1.03
H -1.84 -0.32 0.59
H -1.07 -1.63 1.51

13
C=C[C@H](C#N)CCl conformer 2, 1.64 kJ/mol
C -1.35 -1.32 -0.76
C -0.09 -0.92 -0.67
C 0.48 -0.05 0.43
C -0.50 0.19 1.49
N -1.30 0.37 2.31
C 0.95 1.28 -0.17
Cl 1.84 2.25 1.02
H -1.67 -1.93 -1.59
H -2.08 -1.06 -0.01
H 0.63 -1.20 -1.43
H 1.34 -0.54 0.88
H 1.63 1.08 -1.00
H 0.11 1.87 -0.51

13
C=C[C@H](C#N)CCl conformer 3, 3.91 kJ/mol
C 0.32 -1.71 -1.02
C 0.71 -0.85 -0.08
C -0.19 0.12 0.64
C -1.59 -0.00 0.22
N -2.69 -0.11 -0.11
C 0.29 1.57 0.50
Cl 0.28 2.12 -1.19
H -0.71 -1.77 -1.34
H 1.04 -2.37 -1.48
H 1.75 -0.80 0.23
H -0.16 -0.10 1.71
H -0.34 2.24 1.07
H 1.31 1.64 0.86

13
C=C[C@H](C#N)CCl conformer 4, 4.67 kJ/mol
C -1.68 -1.30 0.22
C -1.01 -0.15 0.34
C 0.48 -0.04 0.18
C 1.08 0.59 1.36
N 1.51 1.10 2.31
C 0.81 0.76 -1.08
Cl 2.56 0.81 -1.38
H -1.16 -2.23 0.02
H -2.75 -1.33 0.32
H -1.54 0.77 0.55
H 0.91 -1.04 0.08
H 0.35 0.28 -1.94
H 0.46 1.78 -0.99

COC[C@H](C(=O)NCC(C)=O)C(C)C

conformer	shape	relative energy (kJ/mol)
1	C1-O2-C3-C4 179°; O2-C3-C4-C5 74°; C3-C4-C5-O6 134°; C4-C5-N7-C8 179°; C5-N7-C8-C9 97°; hydrogen bond N7-H···O2 2.02 Å	0.00
2	C1-O2-C3-C4 177°; O2-C3-C4-C5 -59°; C3-C4-C5-O6 -69°; C4-C5-N7-C8 -178°; C5-N7-C8-C9 91°	0.62
3	C1-O2-C3-C4 172°; O2-C3-C4-C5 -76°; C3-C4-C5-O6 -128°; C4-C5-N7-C8 -176°; C5-N7-C8-C9 166°; hydrogen bond N7-H···O2 2.01 Å	1.67
4	C1-O2-C3-C4 -79°; O2-C3-C4-C5 -66°; C3-C4-C5-O6 -53°; C4-C5-N7-C8 177°; C5-N7-C8-C9 -172°	7.87
5	C1-O2-C3-C4 -179°; O2-C3-C4-C5 68°; C3-C4-C5-O6 -104°; C4-C5-N7-C8 -175°; C5-N7-C8-C9 174°	8.04

N#CCC/C(O)=C/C(N)=O

conformer	shape	relative energy (kJ/mol)
1	C2-C3-C4-C5 -67°; C3-C4-C5-O6 -68°; C4-C5-O6-H15 179°; C5-C7-C8-N9 178°; C7-C8-N9-H17 -172°; hydrogen bond O6-H···O10 1.65 Å	0.00
2	C2-C3-C4-C5 180°; C3-C4-C5-O6 -57°; C4-C5-O6-H15 180°; C5-C7-C8-N9 -180°; C7-C8-N9-H17 180°; hydrogen bond O6-H···O10 1.65 Å	0.68
3	C2-C3-C4-C5 69°; C3-C4-C5-O6 172°; C4-C5-O6-H15 180°; C5-C7-C8-N9 178°; C7-C8-N9-H17 -174°; hydrogen bond O6-H···O10 1.65 Å	4.28
4	C2-C3-C4-C5 -180°; C3-C4-C5-O6 180°; C4-C5-O6-H15 180°; C5-C7-C8-N9 -180°; C7-C8-N9-H17 -179°; hydrogen bond O6-H···O10 1.65 Å	6.00

18
N#CCC/C(O)=C/C(N)=O conformer 1, 0.00 kJ/mol
N 2.50 1.55 1.34
C 2.06 0.50 1.57
C 1.51 -0.83 1.81
C 0.90 -1.42 0.53
C -0.31 -0.66 0.11
O -1.33 -0.80 0.96
C -0.36 0.14 -0.98
C -1.57 0.90 -1.27
N -1.55 1.71 -2.35
O -2.59 0.80 -0.57
H 0.75 -0.77 2.58
H 2.32 -1.47 2.17
H 1.64 -1.42 -0.28
H 0.61 -2.45 0.73
H -2.06 -0.24 0.59
H 0.50 0.22 -1.62
H -2.33 2.32 -2.49
H -0.69 1.91 -2.82

18
N#CCC/C(O)=C/C(N)=O conformer 2, 0.68 kJ/mol
N 1.94 2.86 -3.29
C 1.62 1.92 -2.70
C 1.20 0.75 -1.93
C 0.04 1.10 -0.99
C -0.39 -0.10 -0.22
O -0.75 -1.13 -0.99
C -0.41 -0.15 1.14
C -0.84 -1.37 1.81
N -0.85 -1.35 3.17
O -1.19 -2.38 1.19
H 2.05 0.39 -1.35
H 0.90 -0.04 -2.61
H 0.32 1.90 -0.31
H -0.81 1.45 -1.59
H -1.00 -1.85 -0.36
H -0.11 0.72 1.70
H -1.14 -2.18 3.65
H -0.58 -0.54 3.68

18
N#CCC/C(O)=C/C(N)=O conformer 3, 4.28 kJ/mol
N -1.18 2.79 1.31
C -1.63 1.82 0.86
C -2.20 0.60 0.29
C -1.54 0.16 -1.01
C -0.13 -0.33 -0.90
O 0.30 -0.84 -2.05
C 0.63 -0.29 0.22
C 2.00 -0.79 0.18
N 2.72 -0.69 1.32
O 2.49 -1.31 -0.83
H -3.26 0.79 0.11
H -2.13 -0.19 1.04
H -2.12 -0.64 -1.45
H -1.54 0.98 -1.73
H 1.23 -1.14 -1.88
H 0.25 0.15 1.13
H 3.69 -0.94 1.29
H 2.39 -0.14 2.09

18
N#CCC/C(O)=C/C(N)=O conformer 4, 6.00 kJ/mol
N -1.14 -0.38 -4.50
C -1.03 -0.29 -3.36
C -0.87 -0.19 -1.91
C 0.60 -0.07 -1.53
C 0.86 0.05 -0.06
O 2.16 0.14 0.21
C -0.09 0.06 0.90
C 0.30 0.17 2.30
N -0.70 0.17 3.22
O 1.48 0.27 2.66
H -1.32 -1.07 -1.45
H -1.43 0.68 -1.57
H 1.04 0.81 -2.01
H 1.16 -0.93 -1.90
H 2.23 0.22 1.19
H -1.13 -0.02 0.64
H -0.45 0.26 4.19
H -1.66 0.12 2.96

CP(C)[C@H]1S[C@H](Nc2oc3ccccc3c2CO)[C@H]2NCOC[C@@H]21

conformer	shape	relative energy (kJ/mol)
1	C1-P2-C4-S5 -51°; S5-C6-N7-C8 -70°; C6-N7-C8-O9 -75°; C15-C16-C17-O18 166°; C16-C17-O18-H40 -61°; C6 on C19 equatorial; C4 on C24 equatorial	0.00
2	C1-P2-C4-S5 -54°; S5-C6-N7-C8 -100°; C6-N7-C8-O9 -107°; C15-C16-C17-O18 78°; C16-C17-O18-H40 -180°; C6 on C19 equatorial; C4 on C24 equatorial	14.12
3	C1-P2-C4-S5 -53°; S5-C6-N7-C8 -174°; C6-N7-C8-O9 -61°; C15-C16-C17-O18 161°; C16-C17-O18-H40 33°; C6 on C19 equatorial; C4 on C24 equatorial	15.61
4	C1-P2-C4-S5 50°; S5-C6-N7-C8 75°; C6-N7-C8-O9 -171°; C15-C16-C17-O18 -108°; C16-C17-O18-H40 44°	15.62
5	C1-P2-C4-S5 49°; S5-C6-N7-C8 -42°; C6-N7-C8-O9 -54°; C15-C16-C17-O18 -139°; C16-C17-O18-H40 60°; hydrogen bond N7-H···O18 2.26 Å	18.18